Calculated positions (Å) and forces (eV/Å, ±0.009), one bond to hydrogen stretched or pressed. Atoms in the order of the SMILES, hydrogens last

| molecule | bond | relaxed length (Å) | length (Å) | force on H, away from its neighbour (eV/Å) | energy above the relaxed shape (eV) |
| --- | --- | --- | --- | --- | --- |
| COC(=O)C[C@](O)(CCO)OC | C12–H26 | 1.086 | 1.195 | -2.709 | 0.164 |
| NC[C@H]1CC[C@H](c2ccc(Cl)cc2)C1=O | C2–H19 | 1.092 | 1.202 | -2.521 | 0.153 |

**COC(=O)C[C@](O)(CCO)OC**

atom x y z Fx Fy Fz
C1 1.053 1.509 3.546 -0.008 0.009 0.016
O2 1.321 0.776 2.342 0.006 -0.010 -0.018
C3 0.301 0.046 1.897 -0.006 -0.006 0.007
O4 -0.770 -0.011 2.462 -0.004 0.000 -0.001
C5 0.643 -0.710 0.641 -0.006 -0.011 0.004
C6 -0.500 -0.629 -0.372 -0.019 -0.034 0.006
O7 -1.681 -1.151 0.149 0.001 0.005 -0.006
C8 -0.206 -1.415 -1.645 -0.011 0.008 0.006
C9 1.060 -1.007 -2.382 0.010 -0.003 -0.013
O10 1.039 0.330 -2.846 -0.015 0.002 0.021
O11 -0.614 0.774 -0.624 -0.063 0.126 -0.039
C12 -1.758 1.167 -1.376 -0.027 2.398 0.178
H13 1.971 2.037 3.772 -0.004 -0.003 0.003
H14 0.789 0.827 4.350 0.005 0.006 -0.005
H15 0.235 2.206 3.382 0.004 -0.004 0.002
H16 0.803 -1.756 0.906 -0.001 0.013 -0.004
H17 1.560 -0.308 0.223 0.016 0.007 -0.009
H18 -1.757 -0.822 1.058 -0.002 0.000 0.004
H19 -1.069 -1.316 -2.305 -0.004 -0.002 0.000
H20 -0.138 -2.467 -1.367 0.004 -0.008 -0.002
H21 1.938 -1.180 -1.751 0.002 -0.002 -0.003
H22 1.173 -1.635 -3.264 0.003 0.001 0.008
H23 0.735 0.872 -2.109 0.008 0.000 -0.019
H24 -1.663 0.872 -2.422 0.013 0.109 0.011
H25 -2.663 0.738 -0.953 0.001 0.097 0.020
H26 -1.804 2.359 -1.307 0.093 -2.702 -0.168

**NC[C@H]1CC[C@H](c2ccc(Cl)cc2)C1=O**

atom x y z Fx Fy Fz
N1 -1.353 -2.156 2.722 0.131 -0.090 -0.081
C2 -0.612 -2.947 1.738 1.948 -0.610 0.855
C3 -0.408 -2.133 0.470 0.117 -0.032 0.034
C4 -1.661 -1.791 -0.334 0.000 0.015 0.022
C5 -1.255 -0.539 -1.117 0.016 -0.012 -0.010
C6 -0.481 0.291 -0.093 -0.012 -0.028 0.000
C7 0.420 1.387 -0.589 0.016 0.028 0.018
C8 0.560 1.667 -1.946 -0.014 -0.025 -0.022
C9 1.398 2.685 -2.390 0.004 0.001 -0.011
C10 2.103 3.431 -1.460 0.017 0.031 -0.003
Cl11 3.147 4.706 -2.001 -0.004 -0.011 0.002
C12 1.980 3.179 -0.100 -0.018 -0.014 0.012
C13 1.138 2.163 0.327 0.005 -0.002 -0.034
C14 0.213 -0.775 0.767 0.007 0.015 0.022
O15 1.072 -0.572 1.591 -0.014 0.005 -0.018
H16 -1.745 -2.757 3.433 -0.001 -0.013 0.011
H17 -0.716 -1.526 3.193 -0.014 0.018 -0.011
H18 -1.199 -3.833 1.496 0.085 -0.036 0.037
H19 0.458 -3.318 2.142 -2.240 0.752 -0.881
H20 0.306 -2.652 -0.181 -0.012 0.004 0.010
H21 -2.472 -1.559 0.358 -0.014 0.001 0.003
H22 -1.979 -2.606 -0.980 -0.005 -0.007 -0.005
H23 -0.593 -0.827 -1.937 0.000 0.000 0.002
H24 -2.100 -0.002 -1.542 -0.008 -0.001 0.004
H25 -1.214 0.726 0.600 0.004 0.006 0.007
H26 0.009 1.096 -2.680 0.006 0.007 0.009
H27 1.501 2.899 -3.444 -0.004 -0.002 0.011
H28 2.534 3.774 0.610 0.006 0.005 -0.001
H29 1.046 1.958 1.383 -0.003 -0.004 0.014